Conformers (computed, gas phase, atoms numbered as in the SMILES, hydrogens last, ±0.4 kJ/mol)

SC[C@@H](CCCl)C1CC1:

conformer: shape | relative energy (kJ/mol)
1: H10-S1-C2-C3 -72°; S1-C2-C3-C4 -64°; C2-C3-C4-C5 -174°; C3-C4-C5-Cl6 64°; C2-C3-C7-C8 143° | 0.0
2: H10-S1-C2-C3 75°; S1-C2-C3-C4 -61°; C2-C3-C4-C5 -54°; C3-C4-C5-Cl6 -59°; C2-C3-C7-C8 151° | 2.6
3: H10-S1-C2-C3 -177°; S1-C2-C3-C4 -62°; C2-C3-C4-C5 -172°; C3-C4-C5-Cl6 63°; C2-C3-C7-C8 145° | 5.1
4: H10-S1-C2-C3 62°; S1-C2-C3-C4 170°; C2-C3-C4-C5 -69°; C3-C4-C5-Cl6 -177°; C2-C3-C7-C8 91° | 8.7
5: H10-S1-C2-C3 -65°; S1-C2-C3-C4 177°; C2-C3-C4-C5 -58°; C3-C4-C5-Cl6 -56°; C2-C3-C7-C8 163° | 10.0

NC(=O)c1nccc(O)n1:

1: H11-N1-C2-O3 1°; N1-C2-C4-N5 1°; C7-C8-O9-H15 180° | 0.0
2: H11-N1-C2-O3 1°; N1-C2-C4-N5 -180°; C7-C8-O9-H15 -180° | 8.6
3: H11-N1-C2-O3 -180°; N1-C2-C4-N5 180°; C7-C8-O9-H15 0° | 24.0
4: H11-N1-C2-O3 -1°; N1-C2-C4-N5 0°; C7-C8-O9-H15 0° | 24.7

COc1cnccc1C(C)(C)C:

1: C1-O2-C3-C4 -1°; C7-C8-C9-C10 119° | 0.0
2: C1-O2-C3-C4 1°; C7-C8-C9-C10 -180° | 15.3

Cc1ccc2c(c1NC(=O)Nc1ccnnc1)[C@@H](/C=N/O)CSC2:

1: C6-C7-N8-C9 77°; C7-N8-C9-O10 170°; N8-C9-N11-C12 -173°; C9-N11-C12-C13 -3°; C6-C18-C19-N20 128° | 0.0
2: C6-C7-N8-C9 101°; C7-N8-C9-O10 175°; N8-C9-N11-C12 178°; C9-N11-C12-C13 4°; C6-C18-C19-N20 -15° | 0.3
3: C6-C7-N8-C9 101°; C7-N8-C9-O10 176°; N8-C9-N11-C12 177°; C9-N11-C12-C13 -177°; C6-C18-C19-N20 -15° | 6.5
4: C6-C7-N8-C9 100°; C7-N8-C9-O10 159°; N8-C9-N11-C12 -164°; C9-N11-C12-C13 -17°; C6-C18-C19-N20 -101° | 7.8
5: C6-C7-N8-C9 74°; C7-N8-C9-O10 -10°; N8-C9-N11-C12 178°; C9-N11-C12-C13 9°; C6-C18-C19-N20 -15° | 9.8

Cc1ccc2c(c1NC(=O)Nc1ccnnc1)[C@@H](/C=N\O)CSC2:

1: C6-C7-N8-C9 103°; C7-N8-C9-O10 -173°; N8-C9-N11-C12 174°; C9-N11-C12-C13 1°; C6-C18-C19-N20 -74°; hydrogen bond N8-H···O21 2.11 Å | 0.0
2: C6-C7-N8-C9 114°; C7-N8-C9-O10 5°; N8-C9-N11-C12 -179°; C9-N11-C12-C13 -3°; C6-C18-C19-N20 -81°; hydrogen bond N8-H···O21 1.99 Å | 4.5
3: C6-C7-N8-C9 104°; C7-N8-C9-O10 -175°; N8-C9-N11-C12 174°; C9-N11-C12-C13 -180°; C6-C18-C19-N20 -74°; hydrogen bond N8-H···O21 2.12 Å | 6.3
4: C6-C7-N8-C9 -65°; C7-N8-C9-O10 5°; N8-C9-N11-C12 -178°; C9-N11-C12-C13 -6°; C6-C18-C19-N20 -163° | 18.6

CCCO[SiH2]S:

1: C1-C2-C3-O4 63°; C2-C3-O4-Si5 -164°; C3-O4-Si5-S6 60°; O4-Si5-S6-H16 67° | 0.0
2: C1-C2-C3-O4 62°; C2-C3-O4-Si5 173°; C3-O4-Si5-S6 -60°; O4-Si5-S6-H16 -67° | 0.1
3: C1-C2-C3-O4 -179°; C2-C3-O4-Si5 -170°; C3-O4-Si5-S6 60°; O4-Si5-S6-H16 68° | 0.9
4: C1-C2-C3-O4 -63°; C2-C3-O4-Si5 -176°; C3-O4-Si5-S6 -63°; O4-Si5-S6-H16 88° | 2.5
5: C1-C2-C3-O4 -64°; C2-C3-O4-Si5 155°; C3-O4-Si5-S6 -61°; O4-Si5-S6-H16 95° | 3.1